Reaction enthalpies from bond strengths (calculated, gas phase, 298.15 K, bond dissociation enthalpies in kJ/mol, machine-learned potential, ±1.9 kJ/mol)

O=C=CC=CCO + hydrogen sulfide (S) → OCC=CS + ketene (C=C=O): ΔH 24.0 kJ/mol
  broken: C-C in O=C=CC=CCO 449.9, S-H in hydrogen sulfide (S) 380.5
  formed: C-S in OCC=CS 363.1, C-H in ketene (C=C=O) 443.3